## Acidities, computed (gas phase, 298.15 K, ±2 kJ/mol)

### CN(C)C1CC(=O)N(S(C)(=O)=O)C1

ion formed	atom	deprotonation enthalpy (kJ/mol)
CN(C)C1[CH-]C(=O)N(S(C)(=O)=O)C1	C	1471.0
[CH2-]S(=O)(=O)N1CC(N(C)C)CC1=O	C	1502.0

### CN(C)C1CC(=O)N(S)C1

ion formed	atom	deprotonation enthalpy (kJ/mol)
CN(C)C1CC(=O)N([S-])C1	S	1423.2
CN(C)C1[CH-]C(=O)N(S)C1	C	1524.6